Calculated positions (Å) and forces (kJ/mol/Å, ±0.9), a distorted molecule. Atoms in the order of the SMILES, hydrogens last

# O=C1[C@@H](CO)CC[C@@H]1C1CC1

Energy above the relaxed shape: 32.5 kJ/mol

atom x y z Fx Fy Fz
O1 0.781 1.313 -1.290 -1.7 -2.2 1.8
C2 0.023 0.701 -0.570 13.6 2.5 1.2
C3 -1.437 1.056 -0.338 -0.8 -1.0 1.1
C4 -2.104 1.577 -1.601 3.4 1.8 0.8
O5 -1.547 2.802 -2.023 -2.4 -1.0 0.6
C6 -2.018 -0.218 0.273 2.4 -1.7 -0.1
C7 -0.856 -0.785 1.098 7.9 -0.4 4.9
C8 0.373 -0.564 0.211 -74.7 -55.1 -88.2
C9 1.689 -0.568 0.839 7.4 418.2 384.2
C10 2.441 -1.760 1.219 17.9 -126.6 -15.8
C11 2.954 -0.815 0.167 64.6 -49.2 -103.1
H12 -1.444 1.857 0.410 0.6 -0.2 -0.1
H13 -2.028 0.816 -2.387 -0.1 -1.2 -0.9
H14 -3.162 1.756 -1.416 -0.5 0.2 0.1
H15 -0.594 2.661 -2.075 0.7 -0.4 -0.9
H16 -2.283 -0.920 -0.522 -0.4 0.2 -0.1
H17 -2.911 -0.033 0.866 1.4 -0.2 -0.2
H18 -0.743 -0.209 2.019 1.8 1.1 0.7
H19 -0.991 -1.828 1.374 -0.6 -1.9 0.0
H20 0.418 -1.363 -0.541 -33.6 -4.1 -21.2
H21 1.769 0.298 1.653 -21.4 -169.5 -161.0
H22 2.979 -1.823 2.152 -16.9 13.0 4.4
H23 1.995 -2.688 0.889 23.3 -18.1 -4.3
H24 2.852 -1.104 -0.868 23.7 -18.6 -7.5
H25 3.837 -0.239 0.390 -15.8 14.5 3.4

Bond to hydrogen, length, relaxed length, force on H away from its neighbour:
C3–H12 1.096 1.096 -0.2
C4–H13 1.097 1.097 1.5
C4–H14 1.089 1.089 0.5
O5–H15 0.965 0.965 0.8
C6–H16 1.093 1.093 0.0
C6–H17 1.088 1.088 -1.3
C7–H18 1.092 1.092 1.4
C7–H19 1.087 1.087 1.9
C8–H20 1.098 1.098 16.1
C9–H21 1.191 1.083 -234.7
C10–H22 1.079 1.079 -5.4
C10–H23 1.081 1.081 7.2
C11–H24 1.079 1.079 9.9
C11–H25 1.078 1.078 -4.5